**Bonds broken and formed (computed, gas phase, 298.15 K, bond dissociation enthalpies in kJ/mol, machine-learned potential, ±2 kJ/mol)**

CC(=O)CSCC(C)=O + ClCl (chlorine) → CC(=O)CSCCl + CC(=O)Cl (acetyl chloride); broken C-C in CC(=O)CSCC(C)=O 320.9, Cl-Cl in ClCl (chlorine) 242.0; formed C-Cl in CC(=O)CSCCl 320.0, C-Cl in CC(=O)Cl (acetyl chloride) 352.4; ΔH 562.9 - 672.4 = -109.5 kJ/mol

CC(=O)CSCC(N)=O + CCl (chloromethane) → CSCC(N)=O + CC(=O)CCl; broken S-C in CC(=O)CSCC(N)=O 285.0, C-Cl in CCl (chloromethane) 349.7; formed S-C in CSCC(N)=O 311.9, C-Cl in CC(=O)CCl 318.9; ΔH 634.7 - 630.8 = 3.9 kJ/mol